Conformers, calculated (gas phase, atoms numbered as in the SMILES, hydrogens last, from a machine-learned potential, ±0.004 eV):

CC(=O)/C(CCO[C@H]1c2ccccc2[C@H]2[C@H]1CC[C@H]2C=O)=N\O:

conformer	shape	relative energy (eV)
1	C1-C2-C4-C5 132°; C2-C4-C5-C6 -79°; C4-C5-C6-O7 58°; C5-C6-O7-C8 173°; C6-O7-C8-C9 75°	0.000
2	C1-C2-C4-C5 -6°; C2-C4-C5-C6 -93°; C4-C5-C6-O7 71°; C5-C6-O7-C8 -132°; C6-O7-C8-C9 86°; hydrogen bond O23-H···O3 1.65 Å	0.024
3	C1-C2-C4-C5 -87°; C2-C4-C5-C6 -41°; C4-C5-C6-O7 70°; C5-C6-O7-C8 176°; C6-O7-C8-C9 63°	0.064
4	C1-C2-C4-C5 98°; C2-C4-C5-C6 35°; C4-C5-C6-O7 -72°; C5-C6-O7-C8 158°; C6-O7-C8-C9 66°	0.081

CC(=O)/C(CCO[C@H]1c2ccccc2[C@H]2[C@H]1CC[C@@H]2C=O)=N\O:

conformer	shape	relative energy (eV)
1	C1-C2-C4-C5 -120°; C2-C4-C5-C6 71°; C4-C5-C6-O7 -62°; C5-C6-O7-C8 173°; C6-O7-C8-C9 64°	0.000
2	C1-C2-C4-C5 131°; C2-C4-C5-C6 -74°; C4-C5-C6-O7 40°; C5-C6-O7-C8 150°; C6-O7-C8-C9 164°	0.006
3	C1-C2-C4-C5 -69°; C2-C4-C5-C6 -59°; C4-C5-C6-O7 63°; C5-C6-O7-C8 175°; C6-O7-C8-C9 59°	0.078
4	C1-C2-C4-C5 -96°; C2-C4-C5-C6 -30°; C4-C5-C6-O7 70°; C5-C6-O7-C8 -167°; C6-O7-C8-C9 159°	0.080